Effects of one substituent (computed, isolated molecules, 298.15 K, ±0.02 eV):

**Bond dissociation enthalpy**

substituent	molecule	product	bond dissociation enthalpy (eV)
cyclopropyl	Fc1ccnc(C2CC2)c1	Fc1c[c]nc(C2CC2)c1 + [H]	4.582
tert-butyl	CC(C)(C)c1cc(F)ccn1	CC(C)(C)c1cc(F)c[c]n1 + [H]	4.638
dimethylamino	CN(C)c1cc(F)ccn1	CN(C)c1cc(F)c[c]n1 + [H]	4.639
isopropyl	CC(C)c1cc(F)ccn1	CC(C)c1cc(F)c[c]n1 + [H]	4.650
vinyl	C=Cc1cc(F)ccn1	C=Cc1cc(F)c[c]n1 + [H]	4.650
ethyl	CCc1cc(F)ccn1	CCc1cc(F)c[c]n1 + [H]	4.655
phenyl	Fc1ccnc(-c2ccccc2)c1	Fc1c[c]nc(-c2ccccc2)c1 + [H]	4.655
aminomethyl	NCc1cc(F)ccn1	NCc1cc(F)c[c]n1 + [H]	4.662
benzyl	Fc1ccnc(Cc2ccccc2)c1	Fc1c[c]nc(Cc2ccccc2)c1 + [H]	4.668
H	Fc1ccncc1	Fc1c[c]ncc1 + [H]	4.674
amino	Nc1cc(F)ccn1	Nc1cc(F)c[c]n1 + [H]	4.677
ethynyl	C#Cc1cc(F)ccn1	C#Cc1cc(F)c[c]n1 + [H]	4.677
methoxycarbonyl	COC(=O)c1cc(F)ccn1	COC(=O)c1cc(F)c[c]n1 + [H]	4.683
methylthio	CSc1cc(F)ccn1	CSc1cc(F)c[c]n1 + [H]	4.685
acetyl	CC(=O)c1cc(F)ccn1	CC(=O)c1cc(F)c[c]n1 + [H]	4.696
mercapto	Fc1ccnc(S)c1	Fc1c[c]nc(S)c1 + [H]	4.697
methoxy	COc1cc(F)ccn1	COc1cc(F)c[c]n1 + [H]	4.699
acetamido	CC(=O)Nc1cc(F)ccn1	CC(=O)Nc1cc(F)c[c]n1 + [H]	4.702
acetoxy	CC(=O)Oc1cc(F)ccn1	CC(=O)Oc1cc(F)c[c]n1 + [H]	4.710
formyl	O=Cc1cc(F)ccn1	O=Cc1cc(F)c[c]n1 + [H]	4.710
carbamoyl	NC(=O)c1cc(F)ccn1	NC(=O)c1cc(F)c[c]n1 + [H]	4.715
chloro	Fc1ccnc(Cl)c1	Fc1c[c]nc(Cl)c1 + [H]	4.715
bromo	Fc1ccnc(Br)c1	Fc1c[c]nc(Br)c1 + [H]	4.716
trifluoromethyl	Fc1ccnc(C(F)(F)F)c1	Fc1c[c]nc(C(F)(F)F)c1 + [H]	4.717
cyano	N#Cc1cc(F)ccn1	N#Cc1cc(F)c[c]n1 + [H]	4.719
hydroxymethyl	OCc1cc(F)ccn1	OCc1cc(F)c[c]n1 + [H]	4.721
hydroxy	Oc1cc(F)ccn1	Oc1cc(F)c[c]n1 + [H]	4.726
methylsulfonyl	CS(=O)(=O)c1cc(F)ccn1	CS(=O)(=O)c1cc(F)c[c]n1 + [H]	4.733
fluoro	Fc1ccnc(F)c1	Fc1c[c]nc(F)c1 + [H]	4.734
nitro	O=[N+]([O-])c1cc(F)ccn1	O=[N+]([O-])c1cc(F)c[c]n1 + [H]	4.745
carboxy	O=C(O)c1cc(F)ccn1	O=C(O)c1cc(F)c[c]n1 + [H]	4.758

substituent	molecule	product	bond dissociation enthalpy (eV)
isopropyl	CC(C)CNCN	CC(C)C[NH] + [CH2]N	3.355
tert-butyl	CC(C)(C)CNCN	CC(C)(C)C[NH] + [CH2]N	3.356
aminomethyl	NCCNCN	[NH]CCN + [CH2]N	3.367
carbamoyl	NCNCC(N)=O	[CH2]N + [NH]CC(N)=O	3.368
amino	NCNCN	[CH2]N + [NH]CN	3.369
ethyl	CCCNCN	CCC[NH] + [CH2]N	3.370
methyl	CCNCN	CC[NH] + [CH2]N	3.378
H	CNCN	C[NH] + [CH2]N	3.383
cyclopropyl	NCNCC1CC1	[CH2]N + [NH]CC1CC1	3.391
vinyl	C=CCNCN	C=CC[NH] + [CH2]N	3.394
phenyl	NCNCc1ccccc1	[CH2]N + [NH]Cc1ccccc1	3.405
methoxycarbonyl	COC(=O)CNCN	COC(=O)C[NH] + [CH2]N	3.419
benzyl	NCNCCc1ccccc1	[CH2]N + [NH]CCc1ccccc1	3.421
formyl	NCNCC=O	[CH2]N + [NH]CC=O	3.421
hydroxymethyl	NCNCCO	[CH2]N + [NH]CCO	3.423
mercapto	NCNCS	[CH2]N + [NH]CS	3.428
carboxy	NCNCC(=O)O	[CH2]N + [NH]CC(=O)O	3.431
dimethylamino	CN(C)CNCN	CN(C)C[NH] + [CH2]N	3.439
hydroxy	NCNCO	[CH2]N + [NH]CO	3.441
acetyl	CC(=O)CNCN	CC(=O)C[NH] + [CH2]N	3.445
methylthio	CSCNCN	CSC[NH] + [CH2]N	3.448
ethynyl	C#CCNCN	C#CC[NH] + [CH2]N	3.460
trifluoromethyl	NCNCC(F)(F)F	[CH2]N + [NH]CC(F)(F)F	3.468
acetamido	CC(=O)NCNCN	CC(=O)NC[NH] + [CH2]N	3.473
methoxy	COCNCN	COC[NH] + [CH2]N	3.489
methylsulfonyl	CS(=O)(=O)CNCN	CS(=O)(=O)C[NH] + [CH2]N	3.507
cyano	N#CCNCN	N#CC[NH] + [CH2]N	3.544
nitro	NCNC[N+](=O)[O-]	[CH2]N + [NH]C[N+](=O)[O-]	3.554
fluoro	NCNCF	[CH2]N + [NH]CF	3.567
acetoxy	CC(=O)OCNCN	CC(=O)OC[NH] + [CH2]N	3.579
chloro	NCNCCl	[CH2]N + [NH]CCl	3.583
bromo	NCNCBr	[CH2]N + [NH]CBr	3.624

**Deprotonation enthalpy**

substituent	molecule	product	deprotonation enthalpy (eV)
nitro	COC(=O)CC(=O)Nc1cccc([N+](=O)[O-])c1	COC(=O)[CH-]C(=O)Nc1cccc([N+](=O)[O-])c1	14.305
cyano	COC(=O)CC(=O)Nc1cccc(C#N)c1	COC(=O)[CH-]C(=O)Nc1cccc(C#N)c1	14.309
methylsulfonyl	COC(=O)CC(=O)Nc1cccc(S(C)(=O)=O)c1	COC(=O)[CH-]C(=O)Nc1cccc(S(C)(=O)=O)c1	14.336
formyl	COC(=O)CC(=O)Nc1cccc(C=O)c1	COC(=O)[CH-]C(=O)Nc1cccc(C=O)c1	14.406
trifluoromethyl	COC(=O)CC(=O)Nc1cccc(C(F)(F)F)c1	COC(=O)[CH-]C(=O)Nc1cccc(C(F)(F)F)c1	14.407
acetyl	COC(=O)CC(=O)Nc1cccc(C(C)=O)c1	COC(=O)[CH-]C(=O)Nc1cccc(C(C)=O)c1	14.416
acetamido	COC(=O)CC(=O)Nc1cccc(NC(C)=O)c1	COC(=O)[CH-]C(=O)Nc1cccc(NC(C)=O)c1	14.435
bromo	COC(=O)CC(=O)Nc1cccc(Br)c1	COC(=O)[CH-]C(=O)Nc1cccc(Br)c1	14.460
carboxy	COC(=O)CC(=O)Nc1cccc(C(=O)O)c1	COC(=O)[CH-]C(=O)Nc1cccc(C(=O)O)c1	14.464
chloro	COC(=O)CC(=O)Nc1cccc(Cl)c1	COC(=O)[CH-]C(=O)Nc1cccc(Cl)c1	14.472
fluoro	COC(=O)CC(=O)Nc1cccc(F)c1	COC(=O)[CH-]C(=O)Nc1cccc(F)c1	14.498
methoxycarbonyl	COC(=O)CC(=O)Nc1cccc(C(=O)OC)c1	COC(=O)[CH-]C(=O)Nc1cccc(C(=O)OC)c1	14.503
mercapto	COC(=O)CC(=O)Nc1cccc(S)c1	COC(=O)[CH-]C(=O)Nc1cccc(S)c1	14.507
hydroxymethyl	COC(=O)CC(=O)Nc1cccc(CO)c1	COC(=O)[CH-]C(=O)Nc1cccc(CO)c1	14.520
ethynyl	C#Cc1cccc(NC(=O)CC(=O)OC)c1	C#Cc1cccc(NC(=O)[CH-]C(=O)OC)c1	14.524
acetoxy	COC(=O)CC(=O)Nc1cccc(OC(C)=O)c1	COC(=O)[CH-]C(=O)Nc1cccc(OC(C)=O)c1	14.527
carbamoyl	COC(=O)CC(=O)Nc1cccc(C(N)=O)c1	COC(=O)[CH-]C(=O)Nc1cccc(C(N)=O)c1	14.531
methylthio	COC(=O)CC(=O)Nc1cccc(SC)c1	COC(=O)[CH-]C(=O)Nc1cccc(SC)c1	14.533
hydroxy	COC(=O)CC(=O)Nc1cccc(O)c1	COC(=O)[CH-]C(=O)Nc1cccc(O)c1	14.551
aminomethyl	COC(=O)CC(=O)Nc1cccc(CN)c1	COC(=O)[CH-]C(=O)Nc1cccc(CN)c1	14.558
vinyl	C=Cc1cccc(NC(=O)CC(=O)OC)c1	C=Cc1cccc(NC(=O)[CH-]C(=O)OC)c1	14.583
methoxy	COC(=O)CC(=O)Nc1cccc(OC)c1	COC(=O)[CH-]C(=O)Nc1cccc(OC)c1	14.584
tert-butyl	COC(=O)CC(=O)Nc1cccc(C(C)(C)C)c1	COC(=O)[CH-]C(=O)Nc1cccc(C(C)(C)C)c1	14.617
isopropyl	COC(=O)CC(=O)Nc1cccc(C(C)C)c1	COC(=O)[CH-]C(=O)Nc1cccc(C(C)C)c1	14.621
cyclopropyl	COC(=O)CC(=O)Nc1cccc(C2CC2)c1	COC(=O)[CH-]C(=O)Nc1cccc(C2CC2)c1	14.623
H	COC(=O)CC(=O)Nc1ccccc1	COC(=O)[CH-]C(=O)Nc1ccccc1	14.627
ethyl	CCc1cccc(NC(=O)CC(=O)OC)c1	CCc1cccc(NC(=O)[CH-]C(=O)OC)c1	14.635
methyl	COC(=O)CC(=O)Nc1cccc(C)c1	COC(=O)[CH-]C(=O)Nc1cccc(C)c1	14.644
amino	COC(=O)CC(=O)Nc1cccc(N)c1	COC(=O)[CH-]C(=O)Nc1cccc(N)c1	14.660
dimethylamino	COC(=O)CC(=O)Nc1cccc(N(C)C)c1	COC(=O)[CH-]C(=O)Nc1cccc(N(C)C)c1	14.723